# Calculated reaction enthalpies from bond strengths (isolated molecules, 298.15 K, bond dissociation enthalpies in kJ/mol, from a machine-learned potential, ±2 kJ/mol)

CSc1cocc1S + ammonia, N -> methylamine, CN + Sc1cocc1S: ΔH 44 kJ/mol
  broken: C-S in CSc1cocc1S 270, N-H in ammonia, N 449
  formed: C-N in methylamine, CN 352, S-H in Sc1cocc1S 323

CSc1cocc1[N+](=O)[O-] + hydrogen chloride, Cl -> CSc1coc(Cl)c1[N+](=O)[O-] + hydrogen, [H][H]: ΔH 86 kJ/mol
  broken: C-H in CSc1cocc1[N+](=O)[O-] 509, Cl-H in hydrogen chloride, Cl 431
  formed: C-Cl in CSc1coc(Cl)c1[N+](=O)[O-] 419, H-H in hydrogen, [H][H] 435

Cc1cocc1C + water, O -> methanol, CO + Cc1ccoc1: ΔH 73 kJ/mol
  broken: C-C in Cc1cocc1C 462, O-H in water, O 496
  formed: C-O in methanol, CO 384, C-H in Cc1ccoc1 501

Cc1cocc1C(C)C + chloromethane, CCl -> methane, C + Cc1c(C(C)C)coc1Cl: ΔH -16 kJ/mol
  broken: H-C in Cc1cocc1C(C)C 499, C-Cl in chloromethane, CCl 350
  formed: H-C in methane, C 438, C-Cl in Cc1c(C(C)C)coc1Cl 427